Vibrations, calculated (isolated molecules, harmonic):

**CN[C@H](c1nnnn1C(N)=O)[C@H](C)/N=N/[C@@H]1CO[C@H](/C=N/O)SC1, C11H19N9O3S**

Harmonic vibrations (cm^-1): 14, 43, 57, 67, 73, 75, 88, 96, 101, 126, 131, 162, 170, 180, 184, 196, 209, 217, 217, 241, 270, 287, 305, 332, 339, 370, 386, 392, 395, 414, 447, 464, 475, 505, 526, 532, 561, 591, 599, 657, 697, 701, 718, 742, 762, 772, 776, 779, 854, 879, 902, 920, 945, 953, 957, 979, 1000, 1016, 1026, 1062, 1087, 1095, 1100, 1106, 1121, 1132, 1150, 1158, 1165, 1168, 1175, 1207, 1215, 1227, 1258, 1269, 1286, 1289, 1300, 1323, 1334, 1338, 1349, 1364, 1366, 1386, 1401, 1406, 1410, 1444, 1460, 1464, 1469, 1502, 1503, 1505, 1505, 1512, 1529, 1535, 1600, 1616, 1703, 1813, 2989, 3005, 3048, 3054, 3056, 3067, 3071, 3081, 3082, 3125, 3132, 3134, 3144, 3145, 3151, 3518, 3539, 3704, 3838
Zero-point energy: 892 kJ/mol
Entropy at 298.15 K (vibrations below 60 cm^-1 counted as 60): 681.2 J/(mol K)
Rotational constants (GHz): 0.386, 0.160, 0.140

**N#C[C@H]1CCC[C@@H]1NS(=O)(=O)[C@@H]1CCSCO1, C10H16N2O3S2**

Harmonic vibrations (cm^-1): 23, 33, 60, 75, 92, 118, 120, 167, 206, 226, 230, 252, 259, 296, 310, 342, 377, 414, 426, 452, 468, 499, 521, 552, 556, 584, 632, 640, 692, 749, 783, 809, 858, 861, 879, 918, 930, 942, 962, 997, 1005, 1008, 1036, 1063, 1065, 1090, 1104, 1119, 1151, 1178, 1181, 1195, 1213, 1241, 1254, 1271, 1277, 1301, 1311, 1317, 1320, 1343, 1349, 1351, 1369, 1373, 1379, 1396, 1411, 1473, 1479, 1483, 1486, 1496, 1501, 1518, 2286, 3028, 3033, 3040, 3048, 3053, 3054, 3065, 3077, 3090, 3117, 3119, 3125, 3128, 3134, 3143, 3585
Zero-point energy: 703 kJ/mol
Entropy at 298.15 K (vibrations below 60 cm^-1 counted as 60): 545.5 J/(mol K)
Rotational constants (GHz): 0.654, 0.279, 0.222

**CSC/C=C\N(C)C, C6H13NS**

Harmonic vibrations (cm^-1): 20, 61, 96, 151, 153, 207, 220, 237, 274, 334, 340, 409, 500, 636, 717, 753, 791, 851, 900, 960, 980, 1003, 1026, 1072, 1087, 1124, 1178, 1197, 1242, 1261, 1276, 1336, 1356, 1425, 1444, 1458, 1472, 1479, 1491, 1494, 1504, 1508, 1520, 1702, 2957, 2966, 3043, 3053, 3083, 3085, 3101, 3112, 3131, 3133, 3142, 3147, 3184
Zero-point energy: 481 kJ/mol
Entropy at 298.15 K (vibrations below 60 cm^-1 counted as 60): 424.9 J/(mol K)
Rotational constants (GHz): 3.221, 0.830, 0.762

**O=C(O)[C@H]1C[C@@H]1/C=C/OC(F)(F)F, C7H7F3O3**

Harmonic vibrations (cm^-1): 12, 44, 60, 68, 80, 141, 199, 206, 277, 317, 395, 439, 441, 471, 541, 611, 625, 636, 657, 694, 767, 812, 823, 881, 907, 918, 943, 951, 1050, 1086, 1094, 1119, 1146, 1172, 1176, 1207, 1235, 1259, 1300, 1318, 1331, 1364, 1397, 1456, 1507, 1740, 1805, 3157, 3163, 3180, 3214, 3220, 3254, 3771
Zero-point energy: 369 kJ/mol
Entropy at 298.15 K (vibrations below 60 cm^-1 counted as 60): 472.2 J/(mol K)
Rotational constants (GHz): 2.635, 0.247, 0.244

**O=C(O)[C@H]1C[C@@H]1/C=C\OC(F)(F)F, C7H7F3O3**

Harmonic vibrations (cm^-1): 11, 31, 57, 84, 98, 152, 186, 193, 304, 356, 426, 434, 443, 544, 586, 609, 626, 638, 659, 717, 754, 768, 813, 849, 893, 923, 930, 960, 1016, 1078, 1085, 1106, 1127, 1158, 1176, 1213, 1231, 1272, 1291, 1308, 1320, 1394, 1437, 1464, 1503, 1736, 1804, 3163, 3188, 3200, 3233, 3236, 3266, 3771
Zero-point energy: 370 kJ/mol
Entropy at 298.15 K (vibrations below 60 cm^-1 counted as 60): 465.7 J/(mol K)
Rotational constants (GHz): 1.676, 0.356, 0.331